**Conformers, computed (isolated molecules, atoms numbered as in the SMILES, hydrogens last, machine-learned potential, ±0.1 kcal/mol)**

**OCC(Cl)Cl**

| conformer | shape | energy above the lowest (kcal/mol) |
| --- | --- | --- |
| 1 | H6-O1-C2-C3 65°; O1-C2-C3-Cl4 175° | 0.00 |
| 2 | H6-O1-C2-C3 59°; O1-C2-C3-Cl4 61° | 1.56 |
| 3 | H6-O1-C2-C3 -77°; O1-C2-C3-Cl4 177° | 2.68 |
| 4 | H6-O1-C2-C3 -170°; O1-C2-C3-Cl4 66° | 2.73 |
| 5 | H6-O1-C2-C3 180°; O1-C2-C3-Cl4 -61° | 4.36 |

**OC[C@@H](Cl)c1ccncc1**

| conformer | shape | energy above the lowest (kcal/mol) |
| --- | --- | --- |
| 1 | H11-O1-C2-C3 -60°; O1-C2-C3-Cl4 61°; C2-C3-C5-C6 -74° | 0.00 |
| 2 | H11-O1-C2-C3 69°; O1-C2-C3-Cl4 175°; C2-C3-C5-C6 -76° | 0.67 |
| 3 | H11-O1-C2-C3 57°; O1-C2-C3-Cl4 -57°; C2-C3-C5-C6 155° | 1.38 |
| 4 | H11-O1-C2-C3 -65°; O1-C2-C3-Cl4 -66°; C2-C3-C5-C6 -86° | 2.12 |
| 5 | H11-O1-C2-C3 -74°; O1-C2-C3-Cl4 178°; C2-C3-C5-C6 168° | 3.00 |

**OC[C@@H](O)Cl**

| conformer | shape | energy above the lowest (kcal/mol) |
| --- | --- | --- |
| 1 | H6-O1-C2-C3 -69°; O1-C2-C3-O4 -53°; C2-C3-O4-H10 39°; hydrogen bond O4-H···O1 2.24 Å | 0.00 |
| 2 | H6-O1-C2-C3 62°; O1-C2-C3-O4 177°; C2-C3-O4-H10 -176° | 1.83 |
| 3 | H6-O1-C2-C3 176°; O1-C2-C3-O4 -50°; C2-C3-O4-H10 44°; hydrogen bond O4-H···O1 2.16 Å | 2.92 |
| 4 | H6-O1-C2-C3 169°; O1-C2-C3-O4 170°; C2-C3-O4-H10 178° | 4.55 |
| 5 | H6-O1-C2-C3 -170°; O1-C2-C3-O4 56°; C2-C3-O4-H10 -38°; hydrogen bond O4-H···O1 2.16 Å | 4.79 |

**C#C[C@@H](O)C(=O)OC**

| conformer | shape | energy above the lowest (kcal/mol) |
| --- | --- | --- |
| 1 | C2-C3-O4-H11 98°; C2-C3-C5-O6 -107°; C3-C5-O7-C8 -177°; hydrogen bond O4-H···O6 2.11 Å | 0.00 |
| 2 | C2-C3-O4-H11 64°; C2-C3-C5-O6 94°; C3-C5-O7-C8 178° | 1.91 |
| 3 | C2-C3-O4-H11 157°; C2-C3-C5-O6 35°; C3-C5-O7-C8 -177° | 3.83 |
| 4 | C2-C3-O4-H11 103°; C2-C3-C5-O6 -108°; C3-C5-O7-C8 5°; hydrogen bond O4-H···O6 2.01 Å | 6.50 |